Isomers (computed, gas phase, 298.15 K)

C5H10O4S (±0.8 kJ/mol):

isomer: ΔH relative to the lowest isomer listed (kJ/mol)
- C[S@](=O)[C@H](O)CCC(=O)O: 0
- C[S@](=O)[C@@H](O)CCC(=O)O: 1

C2H6BNO3 (±0.7 kJ/mol):

- OB(O)[C@H]1C[N@@]1O: 0
- OB(O)[C@H]1C[N@]1O: 3

C7H12O2 (±0.8 kJ/mol):

- C[C@H](CC=O)C[C@H]1CO1: 0
- C[C@H](CC=O)C[C@@H]1CO1: 1

C16H22N4OS (±1.3 kJ/mol):

- C=C[C@H]1CCSC[C@@H]1NC[C@H]1N[C@@H]1C(=O)Nc1ccccn1: 0
- C=C[C@H]1CCSC[C@H]1NC[C@H]1N[C@@H]1C(=O)Nc1ccccn1: 3
- C=C[C@H]1CCSC[C@H]1NC[C@H]1N[C@H]1C(=O)Nc1ccccn1: 8
- C=C[C@H]1CCSC[C@@H]1NC[C@H]1N[C@H]1C(=O)Nc1ccccn1: 12

C4H9NOS2 (±1.5 kJ/mol):

- S[C@H]1CN(S)CCO1: 0
- NCSSC[C@H]1CO1: 12

C7H7NO2 (±0.8 kJ/mol):

- CC(=O)O/C=C/C=C\C#N: 0
- CC(=O)O/C=C\C=C/C#N: 1
- CC(=O)O/C=C\C=C\C#N: 2
- CC(=O)O/C=C/C=C/C#N: 2

C18H37N2OP (±1.3 kJ/mol):

- CP(C)[C@H]1CC[C@@H](C[C@H]2NCC[C@@H](C(C)(C)C)N2)CCOC1: 0
- CP(C)[C@H]1CC[C@H](C[C@H]2NCC[C@@H](C(C)(C)C)N2)CCOC1: 10
- CP(C)[C@H]1CC[C@@H](C[C@H]2NCC[C@H](C(C)(C)C)N2)CCOC1: 13
- CP(C)[C@H]1CC[C@H](C[C@@H]2NCC[C@@H](C(C)(C)C)N2)CCOC1: 18

C15H23N3O2 (±1.3 kJ/mol):

- Cc1ncccc1O[C@H]1C[C@@](/C=N/O)(N(C)C)C[C@@H]1C: 0
- Cc1ncccc1O[C@H]1C[C@@](/C=N/O)(N(C)C)C[C@H]1C: 1
- Cc1ncccc1O[C@H]1C[C@](/C=N/O)(N(C)C)C[C@@H]1C: 1
- Cc1ncccc1O[C@H]1C[C@](/C=N/O)(N(C)C)C[C@H]1C: 10